Vibrations of CCCOC(=N)COc1ccccc1, C11H15NO2, calculated (isolated molecules, harmonic):

Harmonic vibrations (cm^-1): 25, 35, 60, 69, 84, 134, 169, 185, 228, 236, 255, 312, 341, 419, 459, 513, 513, 568, 575, 623, 699, 702, 764, 771, 831, 851, 890, 900, 903, 924, 955, 978, 986, 998, 1015, 1046, 1059, 1088, 1102, 1124, 1139, 1140, 1172, 1183, 1196, 1261, 1280, 1284, 1313, 1330, 1346, 1360, 1383, 1412, 1420, 1470, 1488, 1492, 1504, 1504, 1517, 1521, 1536, 1639, 1654, 1730, 3024, 3042, 3044, 3054, 3071, 3085, 3107, 3117, 3130, 3186, 3192, 3205, 3213, 3221, 3521
Zero-point energy: 6.687 eV
Entropy at 298.15 K (vibrations below 60 cm^-1 counted as 60): 496.7 J/(mol K)
Rotational constants (GHz): 2.116, 0.239, 0.219